Effects of one substituent (computed, isolated molecules, 298.15 K, from a machine-learned potential, ±0.02 eV):

**Bond dissociation enthalpy**

| substituent | molecule | product | bond dissociation enthalpy (eV) |
| --- | --- | --- | --- |
| dimethylamino | CCc1ccc(N(C)C)s1 | CCc1[c]cc(N(C)C)s1 + [H] | 4.971 |
| acetoxy | CCc1ccc(OC(C)=O)s1 | CCc1[c]cc(OC(C)=O)s1 + [H] | 4.983 |
| tert-butyl | CCc1ccc(C(C)(C)C)s1 | CCc1[c]cc(C(C)(C)C)s1 + [H] | 4.984 |
| benzyl | CCc1ccc(Cc2ccccc2)s1 | CCc1[c]cc(Cc2ccccc2)s1 + [H] | 4.990 |
| bromo | CCc1ccc(Br)s1 | CCc1[c]cc(Br)s1 + [H] | 4.991 |
| ethynyl | C#Cc1ccc(CC)s1 | C#Cc1c[c]c(CC)s1 + [H] | 5.009 |
| methylsulfonyl | CCc1ccc(S(C)(=O)=O)s1 | CCc1[c]cc(S(C)(=O)=O)s1 + [H] | 5.018 |
| trifluoromethyl | CCc1ccc(C(F)(F)F)s1 | CCc1[c]cc(C(F)(F)F)s1 + [H] | 5.029 |

**Deprotonation enthalpy**

| substituent | molecule | product | deprotonation enthalpy (eV) |
| --- | --- | --- | --- |
| methylsulfonyl | CCS(=O)(=O)NCS(C)(=O)=O | C[CH-]S(=O)(=O)NCS(C)(=O)=O | 15.504 |
| nitro | CCS(=O)(=O)NC[N+](=O)[O-] | C[CH-]S(=O)(=O)NC[N+](=O)[O-] | 15.596 |
| formyl | CCS(=O)(=O)NCC=O | C[CH-]S(=O)(=O)NCC=O | 15.825 |
| acetoxy | CCS(=O)(=O)NCOC(C)=O | C[CH-]S(=O)(=O)NCOC(C)=O | 15.825 |
| mercapto | CCS(=O)(=O)NCS | C[CH-]S(=O)(=O)NCS | 15.904 |
| tert-butyl | CCS(=O)(=O)NCC(C)(C)C | C[CH-]S(=O)(=O)NCC(C)(C)C | 16.017 |
| ethyl | CCCNS(=O)(=O)CC | C[CH-]S(=O)(=O)NCCC | 16.071 |
| methyl | CCNS(=O)(=O)CC | C[CH-]S(=O)(=O)NCC | 16.104 |

| substituent | molecule | product | deprotonation enthalpy (eV) |
| --- | --- | --- | --- |
| nitro | C[Si](C)(C)C(O)C[N+](=O)[O-] | C[Si](C)(C)C(O)[CH-][N+](=O)[O-] | 14.998 |
| formyl | C[Si](C)(C)C(O)CC=O | C[Si](C)(C)C(O)[CH-]C=O | 15.255 |
| acetyl | CC(=O)CC(O)[Si](C)(C)C | CC(=O)[CH-]C(O)[Si](C)(C)C | 15.415 |
| methylsulfonyl | C[Si](C)(C)C(O)CS(C)(=O)=O | C[Si](C)(C)C(O)[CH-]S(C)(=O)=O | 15.520 |
| carboxy | C[Si](C)(C)C(O)CC(=O)O | C[Si](C)(C)C(O)[CH-]C(=O)O | 15.539 |
| cyano | C[Si](C)(C)C(O)CC#N | C[Si](C)(C)C(O)[CH-]C#N | 15.620 |
| methoxycarbonyl | COC(=O)CC(O)[Si](C)(C)C | COC(=O)[CH-]C(O)[Si](C)(C)C | 15.674 |
| carbamoyl | C[Si](C)(C)C(O)CC(N)=O | C[Si](C)(C)C(O)[CH-]C(N)=O | 15.826 |